Bonds broken and formed, calculated (isolated molecules, 298.15 K, bond dissociation enthalpies in kcal/mol, from a machine-learned potential, ±0.6 kcal/mol)

CC(=O)NN1CCN(Cc2ccccc2)CC1 + Br -> BrCc1ccccc1 + CC(=O)NN1CCNCC1
Broken: C-N in CC(=O)NN1CCN(Cc2ccccc2)CC1 70.8, Br-H in Br 87.2
Formed: C-Br in BrCc1ccccc1 58.5, N-H in CC(=O)NN1CCNCC1 95.7
ΔH = 158.0 - 154.2 = 3.8 kcal/mol

CC(=O)NN1CCN(F)CC1 + [H][H] -> FN1CCNCC1 + CC(N)=O
Broken: N-N in CC(=O)NN1CCN(F)CC1 71.3, H-H in [H][H] 104.1
Formed: N-H in FN1CCNCC1 93.2, N-H in CC(N)=O 111.6
ΔH = 175.4 - 204.8 = -29.4 kcal/mol